A relaxed molecule, calculated positions (Å). Atoms in the order of the SMILES, hydrogens last

# CC(=O)Nc1cccc(S)c1

{"atoms": ["C", "C", "O", "N", "C", "C", "C", "C", "C", "S", "C", "H", "H", "H", "H", "H", "H", "H", "H", "H"],
 "positions": [[-1.255, 3.352, -0.202], [-0.941, 1.976, 0.335], [-1.264, 1.642, 1.459], [-0.263, 1.168, -0.539], [0.2, -0.145, -0.345], [0.91, -0.729, -1.397], [1.387, -2.024, -1.272], [1.166, -2.752, -0.11], [0.46, -2.163, 0.936], [0.207, -3.125, 2.39], [-0.027, -0.861, 0.829], [-1.092, 3.449, -1.274], [-2.291, 3.58, 0.03], [-0.628, 4.074, 0.318], [-0.054, 1.565, -1.437], [1.087, -0.169, -2.305], [1.936, -2.471, -2.089], [1.538, -3.763, -0.017], [-0.501, -2.208, 3.056], [-0.574, -0.399, 1.634]]}